Enthalpies of homolysis (computed, gas phase, 298.15 K, some bonds left out, machine-learned potential, ±2 kJ/mol)

**CC(C)C1CCCSC1**

bond,radicals formed,enthalpy of homolysis (kJ/mol)
C-C,C[CH]C (isopropyl radical) + [CH]1CCCSC1,353
C-C,[CH3] (methyl radical) + C[CH]C1CCCSC1,362
C-H,CC(C)C1[CH]SCCC1 + [H] (hydrogen atom),389
C-H,CC(C)C1CC[CH]SC1 + [H] (hydrogen atom),390
C-H,CC(C)[C]1CCCSC1 + [H] (hydrogen atom),401
C-H,C[C](C)C1CCCSC1 + [H] (hydrogen atom),402
C-H,CC(C)C1C[CH]CSC1 + [H] (hydrogen atom),410
C-H,CC(C)C1[CH]CCSC1 + [H] (hydrogen atom),413
C-H,[CH2]C(C)C1CCCSC1 + [H] (hydrogen atom),423

**CC(C)C1CCNC1C**

bond,radicals formed,enthalpy of homolysis (kJ/mol)
C-C,CC(C)C1[CH]NCC1 + [CH3] (methyl radical),342
C-C,C[CH]C (isopropyl radical) + CC1[CH]CCN1,354
C-C,[CH3] (methyl radical) + C[CH]C1CCNC1C,365
C-H,C[C]1NCCC1C(C)C + [H] (hydrogen atom),378
C-H,CC(C)C1C[CH]NC1C + [H] (hydrogen atom),381
N-H,CC(C)C1CC[N]C1C + [H] (hydrogen atom),386
C-H,CC(C)[C]1CCNC1C + [H] (hydrogen atom),402
C-H,C[C](C)C1CCNC1C + [H] (hydrogen atom),405
C-H,CC(C)C1[CH]CNC1C + [H] (hydrogen atom),410
C-H,[CH2]C1NCCC1C(C)C + [H] (hydrogen atom),424
C-H,[CH2]C(C)C1CCNC1C + [H] (hydrogen atom),426

**CC(C)C1CCOCO1**

bond,radicals formed,enthalpy of homolysis (kJ/mol)
C-C,C[CH]C (isopropyl radical) + [CH]1CCOCO1,363
C-C,[CH3] (methyl radical) + C[CH]C1CCOCO1,373
C-H,CC(C)[C]1CCOCO1 + [H] (hydrogen atom),400
C-H,CC(C)C1C[CH]OCO1 + [H] (hydrogen atom),402
C-H,C[C](C)C1CCOCO1 + [H] (hydrogen atom),409
C-H,[CH2]C(C)C1CCOCO1 + [H] (hydrogen atom),426
C-H,CC(C)C1[CH]COCO1 + [H] (hydrogen atom),426

**CC(C)C1CCS1**

bond,radicals formed,enthalpy of homolysis (kJ/mol)
C-C,C[CH]C (isopropyl radical) + [CH]1CCS1,351
C-C,[CH3] (methyl radical) + C[CH]C1CCS1,366
C-H,CC(C)[C]1CCS1 + [H] (hydrogen atom),389
C-H,CC(C)C1C[CH]S1 + [H] (hydrogen atom),391
C-H,C[C](C)C1CCS1 + [H] (hydrogen atom),400
C-H,CC(C)C1[CH]CS1 + [H] (hydrogen atom),416
C-H,[CH2]C(C)C1CCS1 + [H] (hydrogen atom),427

**CC(C)C1CCSCN1**

bond,radicals formed,enthalpy of homolysis (kJ/mol)
C-C,C[CH]C (isopropyl radical) + [CH]1CCSCN1,346
C-C,[CH3] (methyl radical) + C[CH]C1CCSCN1,367
C-H,CC(C)C1CCS[CH]N1 + [H] (hydrogen atom),378
C-H,CC(C)C1C[CH]SCN1 + [H] (hydrogen atom),389
N-H,CC(C)C1CCSC[N]1 + [H] (hydrogen atom),396
C-H,C[C](C)C1CCSCN1 + [H] (hydrogen atom),407
C-H,CC(C)C1[CH]CSCN1 + [H] (hydrogen atom),412
C-H,[CH2]C(C)C1CCSCN1 + [H] (hydrogen atom),424

**CC(C)C1CNC1**

bond,radicals formed,enthalpy of homolysis (kJ/mol)
C-C,[CH3] (methyl radical) + C[CH]C1CNC1,370
C-C,C[CH]C (isopropyl radical) + [CH]1CNC1,378
N-H,CC(C)C1C[N]C1 + [H] (hydrogen atom),392
C-H,CC(C)C1[CH]NC1 + [H] (hydrogen atom),392
C-H,C[C](C)C1CNC1 + [H] (hydrogen atom),407
C-H,CC(C)[C]1CNC1 + [H] (hydrogen atom),419
C-H,[CH2]C(C)C1CNC1 + [H] (hydrogen atom),426